Conformers, computed (gas phase, atoms numbered as in the SMILES, hydrogens last, ±0.1 kcal/mol)

CC(C)[C@@H]1C[N@@]1O:

conformer: shape | energy above the lowest (kcal/mol)
1: C1-C2-C4-C5 -88°; C5-N6-O7-H18 -142° | 0.00
2: C1-C2-C4-C5 146°; C5-N6-O7-H18 -135° | 0.82
3: C1-C2-C4-C5 -94°; C5-N6-O7-H18 -132° | 0.89

CC(C)[C@@H]1C[N@]1O:

1: C1-C2-C4-C5 -88°; C5-N6-O7-H18 144° | 0.00
2: C1-C2-C4-C5 139°; C5-N6-O7-H18 147° | 2.83

CC(C)[C@@H]1C[N@@]1Oc1ccccc1:

1: C1-C2-C4-C5 147°; C5-N6-O7-C8 -99°; N6-O7-C8-C9 4° | 0.00
2: C1-C2-C4-C5 -83°; C5-N6-O7-C8 177°; N6-O7-C8-C9 6° | 0.17
3: C1-C2-C4-C5 -82°; C5-N6-O7-C8 171°; N6-O7-C8-C9 11° | 0.20
4: C1-C2-C4-C5 149°; C5-N6-O7-C8 180°; N6-O7-C8-C9 6° | 1.02

CC(C)[C@@H]1C[N@]1Oc1ccccc1:

1: C1-C2-C4-C5 -86°; C5-N6-O7-C8 -177°; N6-O7-C8-C9 1° | 0.00
2: C1-C2-C4-C5 -4°; C5-N6-O7-C8 -167°; N6-O7-C8-C9 -175° | 2.12
3: C1-C2-C4-C5 139°; C5-N6-O7-C8 177°; N6-O7-C8-C9 -179° | 2.77
4: C1-C2-C4-C5 -2°; C5-N6-O7-C8 142°; N6-O7-C8-C9 0° | 3.35
5: C1-C2-C4-C5 -2°; C5-N6-O7-C8 144°; N6-O7-C8-C9 -10° | 3.38

CC(C)[C@@H]1C[N@@]1[SiH3]:

conformer: shape; energy above the lowest (kcal/mol)
1: C1-C2-C4-C5 -89°; 0.00
2: C1-C2-C4-C5 146°; 0.79
3: C1-C2-C4-C5 -96°; 1.01

CC(C)[C@@H]1C[N@]1[SiH3]:

1: C1-C2-C4-C5 150°; 0.00
2: C1-C2-C4-C5 146°; 2.78
3: C1-C2-C4-C5 -106°; 2.79